Calculated positions (Å) and forces (eV/Å, ±0.009), a distorted molecule. Atoms in the order of the SMILES, hydrogens last

C/N=C(/CO)[S@@](C)=O

Energy above the relaxed shape: 0.472 eV

atom  x (Å)   y (Å)   z (Å)   Fx (eV/Å)  Fy (eV/Å)  Fz (eV/Å)
C1    0.474   -1.264  1.978   -0.021     -0.412     0.293
N2    -0.687  -0.939  1.168   0.303      -6.246     5.500
C3    -0.668  -0.052  0.420   -0.797     7.612      -6.828
C4    -1.875  0.406   -0.467  0.316      -0.613     0.452
O5    -1.559  0.562   -1.833  0.120      -0.052     0.294
S6    0.766   1.150   0.089   0.397      -0.188     0.396
C7    1.616   0.048   -1.055  -0.041     0.038      0.000
O8    0.241   2.296   -0.708  -0.254     -0.147     -0.036
H9    0.134   -1.509  2.981   0.039      0.008      -0.008
H10   1.219   -0.468  2.038   -0.074     0.035      -0.059
H11   0.941   -2.159  1.567   -0.014     0.021      0.009
H12   -2.597  -0.401  -0.370  -0.119     0.037      -0.094
H13   -2.309  1.320   -0.055  0.135      -0.028     0.084
H14   -1.050  1.384   -1.887  0.010      -0.016     0.022
H15   2.493   0.588   -1.407  -0.011     -0.027     -0.011
H16   0.945   -0.190  -1.876  0.006      -0.019     -0.011
H17   1.915   -0.850  -0.518  0.008      -0.004     -0.003